Geometry and vibrations of COP(=O)(CC(=O)OCC(C)C)OC, C8H17O5P (computed, gas phase, Å, at the energy minimum)

Frequencies (harmonic, cm-1): 13, 30, 42, 65, 77, 92, 102, 111, 131, 136, 169, 198, 222, 228, 237, 252, 275, 292, 324, 394, 408, 429, 472, 487, 523, 633, 722, 783, 827, 848, 858, 887, 922, 935, 960, 970, 994, 1044, 1087, 1104, 1138, 1168, 1190, 1196, 1197, 1214, 1216, 1218, 1232, 1284, 1303, 1324, 1342, 1380, 1410, 1419, 1431, 1453, 1481, 1484, 1495, 1498, 1506, 1509, 1511, 1514, 1518, 1521, 1526, 1781, 3031, 3033, 3038, 3052, 3056, 3067, 3088, 3102, 3105, 3111, 3118, 3132, 3140, 3158, 3161, 3169, 3170
Zero-point energy: 162.2 kcal/mol
Entropy at 298.15 K (vibrations below 60 cm^-1 counted as 60): 571.2 J/(mol K)
Rotational constants (GHz): 1.255, 0.278, 0.256

31
COP(=O)(CC(=O)OCC(C)C)OC
C 0.11 0.20 -1.14
H -2.12 -2.33 1.62
C 3.67 0.43 -0.21
H 4.72 0.67 -0.35
H 3.32 -0.23 -1.00
H -0.55 -2.21 -0.41
C -3.01 -3.44 -0.73
H -3.82 -1.91 1.42
O 0.94 -0.49 -1.67
C -2.81 -1.70 1.06
H -4.02 -3.69 -0.40
H -0.63 2.09 -0.43
H 2.02 5.02 1.77
H 3.52 -0.04 0.76
O 2.96 1.68 -0.27
C 0.29 1.65 -0.82
C -2.70 -1.98 -0.43
O -1.09 -0.24 -0.75
H -2.95 -3.65 -1.80
C 2.33 3.98 1.67
H -2.58 -0.66 1.29
H 3.37 3.94 1.34
O 1.49 3.40 0.67
H -1.22 -1.88 -2.01
O 1.39 0.99 1.62
H -3.41 -1.34 -0.96
C -1.32 -1.65 -0.95
H -2.31 -4.10 -0.22
P 1.57 1.84 0.44
H 0.61 2.18 -1.71
H 2.21 3.46 2.61